# Isomers, computed (gas phase, 298.15 K)

## C5H6N2O3 (±0.2 kcal/mol)

isomer: ΔH relative to the lowest isomer listed (kcal/mol)
C#CC/C(C[N+](=O)[O-])=N/O: 1.4
C#CC/C(C[N+](=O)[O-])=N\O: 0.0

## C9H17NO (±0.5 kcal/mol)

CO[C@]12CCCC[C@@]1(CN)C2: 17.3
CO[C@]12CCCC[C@H]1NCC2: 0.8
C1CCN[C@H]2COC[C@@H]2CC1: 9.5
C1CC[C@H]2OCCNC[C@@H]2C1: 0.0
C1COCN[C@H]2CCC[C@H]2C1: 2.2

## C3H7NO2S (±0.17 kcal/mol)

C[S@](=O)C/N=C\O: 0.0
C[S@](=O)C/N=C/O: 3.1

## C19H23N3OSi (±0.3 kcal/mol)

C[Si](C)(C)[C@H]1C[C@H]1/N=N/c1ccc(C(=O)Nc2ccccc2)cc1: 0.0
C[Si](C)(C)[C@H]1C[C@@H]1/N=N\c1ccc(C(=O)Nc2ccccc2)cc1: 8.6
C[Si](C)(C)[C@H]1C[C@H]1/N=N\c1ccc(C(=O)Nc2ccccc2)cc1: 9.2
C[Si](C)(C)[C@H]1C[C@@H]1/N=N/c1ccc(C(=O)Nc2ccccc2)cc1: 0.1

## C10H10N2S (±0.6 kcal/mol)

CS[C@H]1N[C@@H]1c1ccc(C#N)cc1: 8.1
C=C[C@H](SC#N)c1ccc(N)cc1: 0.0

## C8H14O3 (±0.5 kcal/mol)

C=C[C@H](O)C(=O)OCC(C)C: 3.4
CC[C@H]1COC[C@@H]1C(=O)OC: 0.0

## C7H10ClOP (±0.2 kcal/mol)

C=C/C=C(/C(=O)Cl)P(C)C: 0.0
C=C/C=C(\C(=O)Cl)P(C)C: 1.7

## C9H12N2O (±0.2 kcal/mol)

CO[C@H]1N[C@@H]1c1ccc(N)cc1: 0.0
CO[C@H]1N[C@H]1c1ccc(N)cc1: 0.4